# Computed geometry (isolated molecules, Å, at the energy minimum)

## CC(C)(C)Nc1ccccc1NO, C10H16N2O

Rotational constants (GHz): 1.136, 0.633, 0.457

29
CC(C)(C)Nc1ccccc1NO
C -2.482 0.075 -0.061
C -1.363 0.603 0.837
C -0.911 -0.501 1.782
C -1.870 1.795 1.637
N -0.204 1.104 0.051
C 0.488 0.170 -0.781
C 0.071 -0.146 -2.072
C 0.808 -1.010 -2.874
C 1.979 -1.569 -2.378
C 2.421 -1.255 -1.099
C 1.687 -0.381 -0.302
N 2.099 -0.044 1.001
O 3.522 0.034 1.085
H -3.340 -0.221 0.543
H -2.811 0.844 -0.762
H -2.152 -0.793 -0.631
H -1.768 -0.862 2.351
H -0.488 -1.341 1.232
H -0.158 -0.137 2.478
H -2.177 2.604 0.972
H -1.088 2.170 2.296
H -2.732 1.510 2.240
H -0.540 1.865 -0.529
H -0.838 0.303 -2.449
H 0.471 -1.239 -3.875
H 2.563 -2.241 -2.991
H 3.351 -1.654 -0.723
H 1.738 0.881 1.216
H 3.724 -0.565 1.805

## COc1ccc(COC(=O)OCCCl)cc1, C11H13ClO4

Rotational constants (GHz): 0.669, 0.210, 0.176

29
COc1ccc(COC(=O)OCCCl)cc1
C -2.113 -2.601 -3.468
O -2.294 -2.445 -2.074
C -1.897 -1.267 -1.528
C -2.072 -1.149 -0.148
C -1.690 0.011 0.502
C -1.138 1.079 -0.208
C -0.699 2.327 0.493
O 0.742 2.372 0.643
C 1.216 1.626 1.633
O 0.569 1.030 2.454
O 2.551 1.655 1.565
C 3.218 0.877 2.568
C 3.228 -0.579 2.161
Cl 4.184 -1.498 3.349
C -0.976 0.952 -1.582
C -1.347 -0.211 -2.252
H -2.470 -3.598 -3.704
H -2.693 -1.865 -4.026
H -1.060 -2.518 -3.740
H -2.501 -1.981 0.392
H -1.807 0.091 1.574
H -0.919 3.213 -0.095
H -1.157 2.411 1.475
H 2.728 1.005 3.530
H 4.229 1.270 2.609
H 2.225 -0.992 2.152
H 3.698 -0.707 1.190
H -0.548 1.770 -2.147
H -1.206 -0.278 -3.319

## CC(C)(C)COCOCB(O)O, C7H17BO4

Rotational constants (GHz): 1.586, 0.393, 0.367

29
CC(C)(C)COCOCB(O)O
C 1.823 2.485 0.103
C 1.549 1.065 0.591
C 2.854 0.407 1.028
C 0.568 1.095 1.760
C 0.971 0.227 -0.540
O -0.241 0.810 -0.998
C -0.866 0.053 -1.986
O -1.357 -1.171 -1.516
C -2.403 -1.024 -0.550
B -2.836 -2.470 -0.088
O -2.210 -3.569 -0.583
O -3.839 -2.601 0.819
H 0.904 2.968 -0.222
H 2.264 3.080 0.903
H 2.520 2.478 -0.737
H 3.572 0.373 0.208
H 2.683 -0.613 1.376
H 3.305 0.969 1.846
H -0.377 1.545 1.462
H 0.981 1.676 2.586
H 0.368 0.086 2.124
H 1.683 0.176 -1.374
H 0.783 -0.791 -0.188
H -0.168 -0.200 -2.787
H -1.684 0.672 -2.360
H -3.245 -0.479 -0.992
H -2.054 -0.430 0.299
H -1.536 -3.299 -1.214
H -4.011 -3.520 1.032